A molecule relaxed and distorted: computed positions (nm); atoms in the order of the SMILES, hydrogens last

## C=C[C@H](CO)OC(=O)CC#CC

Relaxed:
Positions:
C1 -0.1504 0.1404 -0.1382
C2 -0.1809 0.0119 -0.1539
C3 -0.1280 -0.1011 -0.0714
C4 -0.2412 -0.1770 -0.0015
O5 -0.2168 -0.3144 0.0155
O6 -0.0349 -0.0434 0.0228
C7 0.0480 -0.1247 0.0872
O8 0.0455 -0.2453 0.0810
C9 0.1452 -0.0481 0.1746
C10 0.2020 0.0699 0.1100
C11 0.2492 0.1662 0.0554
C12 0.3058 0.2828 -0.0117
H13 -0.0806 0.1730 -0.0625
H14 -0.1949 0.2153 -0.2020
H15 -0.2507 -0.0184 -0.2310
H16 -0.0732 -0.1718 -0.1342
H17 -0.2617 -0.1263 0.0935
H18 -0.3308 -0.1694 -0.0628
H19 -0.1264 -0.3233 0.0482
H20 0.0903 -0.0187 0.2645
H21 0.2226 -0.1181 0.2049
H22 0.3044 0.3696 0.0540
H23 0.2485 0.3069 -0.1012
H24 0.4088 0.2641 -0.0413

35.0 kJ/mol higher:
Positions:
C1 -0.1515 0.1363 -0.1358
C2 -0.1813 0.0123 -0.1514
C3 -0.1255 -0.1038 -0.0717
C4 -0.2397 -0.1769 0.0016
O5 -0.2170 -0.3143 0.0181
O6 -0.0337 -0.0437 0.0234
C7 0.0473 -0.1257 0.0874
O8 0.0461 -0.2420 0.0804
C9 0.1460 -0.0482 0.1729
C10 0.2014 0.0719 0.1081
C11 0.2491 0.1680 0.0533
C12 0.3056 0.2832 -0.0102
H13 -0.0798 0.1753 -0.0639
H14 -0.1960 0.2150 -0.2038
H15 -0.2519 -0.0130 -0.2288
H16 -0.0738 -0.1725 -0.1312
H17 -0.2642 -0.1234 0.0931
H18 -0.3318 -0.1673 -0.0632
H19 -0.1244 -0.3248 0.0488
H20 0.0892 -0.0185 0.2608
H21 0.2254 -0.1174 0.2067
H22 0.3047 0.3688 0.0592
H23 0.2484 0.3072 -0.0980
H24 0.4104 0.2656 -0.0421